**Geometry, computed (isolated molecules, Å, at the energy minimum)**

**OC[C@@H](Cl)CCC1CCC1, C8H15ClO**

25
OC[C@@H](Cl)CCC1CCC1
C -0.944 -1.913 -2.076
H 0.230 0.112 1.359
H -0.569 2.443 0.858
H 1.661 0.412 0.381
C 1.177 2.514 2.101
C -0.089 -1.273 -0.960
C -0.803 -2.206 0.048
O 1.009 3.867 2.448
H 0.953 -1.583 -1.071
H -0.442 -3.894 -1.296
C 0.475 2.137 0.812
H 0.218 0.745 -1.625
C -0.167 0.223 -0.747
H 1.349 4.394 1.719
H -0.476 -2.094 -3.041
H 2.236 2.247 2.022
H -0.222 -2.637 0.860
H -1.684 -1.711 0.462
Cl 1.188 3.133 -0.515
H 0.737 1.932 2.911
C -1.188 -3.116 -1.139
H -1.218 0.511 -0.641
H -2.176 -3.568 -1.134
H -1.860 -1.340 -2.226
C 0.603 0.663 0.489

Rotational constants (GHz): 2.691, 0.421, 0.377

**OC[C@@H](Cl)CCCl, C4H8Cl2O**

15
OC[C@@H](Cl)CCCl
O 1.842 1.184 1.100
H -0.119 -0.569 1.384
H -1.303 0.572 0.755
H 2.490 0.501 0.908
C -1.524 -1.427 0.033
Cl 1.492 -1.098 -0.957
H 0.418 2.228 0.138
Cl -2.553 -0.963 -1.358
C 0.326 0.219 -0.552
H -2.200 -1.742 0.821
H -0.925 -2.271 -0.293
C -0.662 -0.271 0.487
C 1.120 1.425 -0.087
H 1.778 1.759 -0.892
H -0.180 0.451 -1.486

Rotational constants (GHz): 2.879, 0.930, 0.811